## Bond strengths (calculated, isolated molecules, 298.15 K, machine-learned potential, ±0.5 kcal/mol)

### CC(C)c1cnc(CN)cn1

| bond | radicals formed | bond dissociation enthalpy (kcal/mol) |
| --- | --- | --- |
| C-C | methyl radical ([CH3]) + C[CH]c1cnc(CN)cn1 | 76.0 |
| C-C | isopropyl radical (C[CH]C) + NCc1cn[c]cn1 | 98.2 |
| C-C | CC(C)c1cn[c]cn1 + [CH2]N | 92.1 |
| C-N | [CH2]c1cnc(C(C)C)cn1 + amino radical ([NH2]) | 73.8 |
| C-H | [CH2]C(C)c1cnc(CN)cn1 + hydrogen atom ([H]) | 102.5 |
| C-H | C[C](C)c1cnc(CN)cn1 + hydrogen atom ([H]) | 85.6 |
| C-H | CC(C)c1[c]nc(CN)cn1 + hydrogen atom ([H]) | 106.2 |
| C-H | CC(C)c1cnc([CH]N)cn1 + hydrogen atom ([H]) | 75.5 |
| N-H | CC(C)c1cnc(C[NH])cn1 + hydrogen atom ([H]) | 99.8 |
| C-H | CC(C)c1cnc(CN)[c]n1 + hydrogen atom ([H]) | 106.0 |

### O=C(Nc1csnn1)c1cccc2c1NCC2

| bond | radicals formed | bond dissociation enthalpy (kcal/mol) |
| --- | --- | --- |
| C-N | O=[C]c1cccc2c1NCC2 + [NH]c1csnn1 | 85.7 |
| C-N | [NH]C(=O)c1cccc2c1NCC2 + [c]1csnn1 | 115.2 |
| C-C | O=[C]Nc1csnn1 + [c]1cccc2c1NCC2 | 108.5 |
| N-H | O=C([N]c1csnn1)c1cccc2c1NCC2 + hydrogen atom ([H]) | 98.4 |
| C-H | O=C(Nc1[c]snn1)c1cccc2c1NCC2 + hydrogen atom ([H]) | 119.0 |
| C-H | O=C(Nc1csnn1)c1[c]ccc2c1NCC2 + hydrogen atom ([H]) | 110.5 |
| C-H | O=C(Nc1csnn1)c1c[c]cc2c1NCC2 + hydrogen atom ([H]) | 113.9 |
| C-H | O=C(Nc1csnn1)c1cc[c]c2c1NCC2 + hydrogen atom ([H]) | 112.7 |
| N-H | O=C(Nc1csnn1)c1cccc2c1[N]CC2 + hydrogen atom ([H]) | 82.6 |
| C-H | O=C(Nc1csnn1)c1cccc2c1N[CH]C2 + hydrogen atom ([H]) | 89.6 |
| C-H | O=C(Nc1csnn1)c1cccc2c1NC[CH]2 + hydrogen atom ([H]) | 83.2 |

### O=P(O)(O)Oc1cccc(OC(F)(F)F)c1

| bond | radicals formed | bond dissociation enthalpy (kcal/mol) |
| --- | --- | --- |
| O-P | O=[P](O)Oc1cccc(OC(F)(F)F)c1 + hydroxyl radical ([OH]) | 125.0 |
| O-P | O=[P](O)O + [O]c1cccc(OC(F)(F)F)c1 | 91.6 |
| C-O | [O]P(=O)(O)O + FC(F)(F)Oc1c[c]ccc1 | 106.2 |
| C-O | O=P(O)(O)Oc1c[c]ccc1 + [O]C(F)(F)F | 109.7 |
| C-O | [O]c1cccc(OP(=O)(O)O)c1 + F[C](F)F | 81.6 |
| C-F | O=P(O)(O)Oc1cccc(O[C](F)F)c1 + fluorine atom ([F]) | 126.9 |
| O-H | [O]P(=O)(O)Oc1cccc(OC(F)(F)F)c1 + hydrogen atom ([H]) | 115.9 |
| C-H | O=P(O)(O)Oc1[c]ccc(OC(F)(F)F)c1 + hydrogen atom ([H]) | 115.9 |
| C-H | O=P(O)(O)Oc1c[c]cc(OC(F)(F)F)c1 + hydrogen atom ([H]) | 113.4 |
| C-H | O=P(O)(O)Oc1cc[c]c(OC(F)(F)F)c1 + hydrogen atom ([H]) | 114.7 |
| C-H | O=P(O)(O)Oc1[c]c(OC(F)(F)F)ccc1 + hydrogen atom ([H]) | 115.9 |

### C#CC=CC=CC1CCC1

| bond | radicals formed | bond dissociation enthalpy (kcal/mol) |
| --- | --- | --- |
| C-C | [C]#C + [CH]=CC=CC1CCC1 | 140.7 |
| C-C | [CH]=CC#C + [CH]=CC1CCC1 | 120.2 |
| C-C | [CH]=CC=CC#C + [CH]1CCC1 | 103.6 |
| C-H | [C]#CC=CC=CC1CCC1 + hydrogen atom ([H]) | 127.0 |
| C-H | C#C[C]=CC=CC1CCC1 + hydrogen atom ([H]) | 102.4 |
| C-H | C#CC=[C]C=CC1CCC1 + hydrogen atom ([H]) | 104.8 |
| C-H | C#CC=C[C]=CC1CCC1 + hydrogen atom ([H]) | 98.4 |
| C-H | C#CC=CC=[C]C1CCC1 + hydrogen atom ([H]) | 109.3 |
| C-H | C#CC=CC=C[C]1CCC1 + hydrogen atom ([H]) | 77.7 |
| C-H | C#CC=CC=CC1[CH]CC1 + hydrogen atom ([H]) | 100.6 |
| C-H | C#CC=CC=CC1C[CH]C1 + hydrogen atom ([H]) | 100.5 |

### CC(C)c1ccc(CCl)[nH]1

| bond | radicals formed | bond dissociation enthalpy (kcal/mol) |
| --- | --- | --- |
| C-C | methyl radical ([CH3]) + C[CH]c1ccc(CCl)[nH]1 | 74.2 |
| C-C | isopropyl radical (C[CH]C) + ClCc1cc[c][nH]1 | 109.0 |
| C-C | CC(C)c1cc[c][nH]1 + [CH2]Cl | 109.3 |
| C-Cl | [CH2]c1ccc(C(C)C)[nH]1 + chlorine atom ([Cl]) | 69.3 |
| C-H | [CH2]C(C)c1ccc(CCl)[nH]1 + hydrogen atom ([H]) | 101.5 |
| C-H | C[C](C)c1ccc(CCl)[nH]1 + hydrogen atom ([H]) | 83.7 |
| C-H | CC(C)c1[c]cc(CCl)[nH]1 + hydrogen atom ([H]) | 119.2 |
| C-H | CC(C)c1c[c]c(CCl)[nH]1 + hydrogen atom ([H]) | 119.4 |
| C-H | CC(C)c1ccc([CH]Cl)[nH]1 + hydrogen atom ([H]) | 83.8 |
| N-H | CC(C)C1=CC=C(CCl)[N]1 + hydrogen atom ([H]) | 90.6 |

### COC1CCCC1C(C)=O

| bond | radicals formed | bond dissociation enthalpy (kcal/mol) |
| --- | --- | --- |
| C-O | methyl radical ([CH3]) + CC(=O)C1CCCC1[O] | 83.0 |
| C-O | methoxy radical (C[O]) + CC(=O)C1[CH]CCC1 | 85.0 |
| C-C | COC1[CH]CCC1 + acetyl radical (C[C]=O) | 82.1 |
| C-C | COC1CCCC1[C]=O + methyl radical ([CH3]) | 85.0 |
| C-H | [CH2]OC1CCCC1C(C)=O + hydrogen atom ([H]) | 96.1 |
| C-H | CO[C]1CCCC1C(C)=O + hydrogen atom ([H]) | 92.9 |
| C-H | COC1[CH]CCC1C(C)=O + hydrogen atom ([H]) | 98.8 |
| C-H | COC1C[CH]CC1C(C)=O + hydrogen atom ([H]) | 96.8 |
| C-H | COC1CC[CH]C1C(C)=O + hydrogen atom ([H]) | 97.1 |
| C-H | COC1CCC[C]1C(C)=O + hydrogen atom ([H]) | 88.7 |
| C-H | [CH2]C(=O)C1CCCC1OC + hydrogen atom ([H]) | 96.3 |

### cyclopentanone (O=C1CCCC1)

| bond | radicals formed | bond dissociation enthalpy (kcal/mol) |
| --- | --- | --- |
| C-H | O=C1[CH]CCC1 + hydrogen atom ([H]) | 91.8 |
| C-H | O=C1C[CH]CC1 + hydrogen atom ([H]) | 98.6 |

### O=C(O)CCOS(=O)(=O)c1ccccc1

| bond | radicals formed | bond dissociation enthalpy (kcal/mol) |
| --- | --- | --- |
| C-O | O=[C]CCOS(=O)(=O)c1ccccc1 + hydroxyl radical ([OH]) | 110.3 |
| C-C | O=[C]O + [CH2]COS(=O)(=O)c1ccccc1 | 94.0 |
| C-C | [CH2]C(=O)O + [CH2]OS(=O)(=O)c1ccccc1 | 87.6 |
| C-O | [CH2]CC(=O)O + [O]S(=O)(=O)c1ccccc1 | 89.1 |
| O-S | [O]CCC(=O)O + O=[S](=O)c1ccccc1 | 81.1 |
| C-S | O=C(O)CCO[S](=O)=O + phenyl radical ([c]1ccccc1) | 89.4 |
| O-H | [O]C(=O)CCOS(=O)(=O)c1ccccc1 + hydrogen atom ([H]) | 110.6 |
| C-H | O=C(O)[CH]COS(=O)(=O)c1ccccc1 + hydrogen atom ([H]) | 96.1 |
| C-H | O=C(O)C[CH]OS(=O)(=O)c1ccccc1 + hydrogen atom ([H]) | 99.6 |
| C-H | O=C(O)CCOS(=O)(=O)c1[c]cccc1 + hydrogen atom ([H]) | 114.9 |
| C-H | O=C(O)CCOS(=O)(=O)c1c[c]ccc1 + hydrogen atom ([H]) | 113.4 |
| C-H | O=C(O)CCOS(=O)(=O)c1cc[c]cc1 + hydrogen atom ([H]) | 113.0 |